## Bonds broken and formed (calculated, isolated molecules, 298.15 K, bond dissociation enthalpies in kJ/mol, machine-learned potential, ±2 kJ/mol)

CC(C)C(O)C(=O)OCN(C)C + S -> CC(C)C(O)C(=O)OCS + CNC: ΔH 28.4 kJ/mol
  broken: C-N in CC(C)C(O)C(=O)OCN(C)C 354.6, S-H in S 380.5
  formed: C-S in CC(C)C(O)C(=O)OCS 314.1, N-H in CNC 392.6

CC(C)C(O)C(=O)OCO + OO -> CO + CC(O)C(O)C(=O)OCO: ΔH -208.4 kJ/mol
  broken: C-C in CC(C)C(O)C(=O)OCO 376.0, O-O in OO 209.5
  formed: C-O in CO 384.1, C-O in CC(O)C(O)C(=O)OCO 409.8

CC(C)COC(=O)C(C)O + Cl -> CC(C)Cl + COC(=O)C(C)O: ΔH 29.8 kJ/mol
  broken: C-C in CC(C)COC(=O)C(C)O 373.7, Cl-H in Cl 431.1
  formed: C-Cl in CC(C)Cl 356.8, C-H in COC(=O)C(C)O 418.2

CC(C)COC(=O)C(O)Br + BrBr -> CBr + CC(Br)COC(=O)C(O)Br: ΔH -22.2 kJ/mol
  broken: C-C in CC(C)COC(=O)C(O)Br 372.8, Br-Br in BrBr 192.5
  formed: C-Br in CBr 293.5, C-Br in CC(Br)COC(=O)C(O)Br 294.0